Calculated bond strengths of CCCN=CCSC (gas phase, 298.15 K, machine-learned potential, ±0.02 eV)

bond: radicals formed; bond dissociation enthalpy (eV)
C-C: [CH3] + [CH2]CN=CCSC; 3.921
C-C: [CH2]C + [CH2]N=CCSC; 3.368
C-N: [CH2]CC + CSCC=[N]; 3.300
C-C: [CH]=NCCC + [CH2]SC; 3.613
C-S: [CH2]C=NCCC + C[S]; 2.725
C-S: CCCN=CC[S] + [CH3]; 3.242
C-H: [CH2]CCN=CCSC + [H]; 4.378
C-H: C[CH]CN=CCSC + [H]; 4.315
C-H: CC[CH]N=CCSC + [H]; 3.737
C-H: CCCN=[C]CSC + [H]; 4.237
C-H: CCCN=C[CH]SC + [H]; 3.662
C-H: [CH2]SCC=NCCC + [H]; 4.071